## Enthalpies of isomers (calculated, isolated molecules, 298.15 K)

### C13H15N (±3 kJ/mol)

isomer: ΔH relative to the lowest isomer listed (kJ/mol)
C=C(C)[C@@H](C#N)CCc1ccccc1: 0.0
C=C(C)C[C@@H](C#N)Cc1ccccc1: 1.0
C=CCC[C@@H](C#N)c1ccc(C)cc1: 5.6
C=CCC[C@@H](C#N)Cc1ccccc1: 11.0
N#C[C@@H](Cc1ccccc1)C1CCC1: 26.3
Cc1ccc([C@@H](C#N)CC2CC2)cc1: 31.9
C#C[C@@H]1CCC[C@H](c2ccccc2)N1: 109.4
C#CC1CCN(c2ccccc2)CC1: 124.8
C#CN1CCC(c2ccccc2)CC1: 136.0
C#C[C@@H]1CCN(Cc2ccccc2)C1: 148.5
C#CN1CC[C@@H](Cc2ccccc2)C1: 153.9
C#CCC/C(Cc1ccccc1)=N\C: 159.8

### C9H19NO2Si (±2 kJ/mol)

CC(=O)CCOC(=N)C[Si](C)(C)C: 0.0
C[Si](C)(C)C(=O)[C@@]1(N)CC[C@@H](O)C1: 23.9
C[Si](C)(C[N+](=O)[O-])C1CCCCC1: 228.4

### C4H7NO (±1.2 kJ/mol)

CC1=NCCO1: 0.0
C=C[C@@H]1O[C@@H]1N: 131.4

### C10H10N2O5S (±3 kJ/mol)

CS(=O)(=O)c1c(C(N)=O)cc(C=O)cc1C(N)=O: 0.0
CS(=O)(=O)C[C@@](O)(C#N)c1ccc([N+](=O)[O-])cc1: 366.6
C[S@@](=O)CC(=O)O/N=C/c1ccc([N+](=O)[O-])cc1: 513.7

### C10H10N2O3 (±1 kJ/mol)

NC(=O)[C@@H]1COC(=O)[C@H]1c1ccncc1: 0.0
NC(=O)[C@@H]1COC(=O)[C@@H]1c1ccncc1: 9.2

### C18H23N5 (±4 kJ/mol)

C[C@@H](c1ccccc1)c1ncc([C@@H](C)C[C@H](N)NN)cc1C#N: 0.0
CC(C)(C)c1cc(/N=N/c2ncnc3c2CCCCC3)ccn1: 3.7
N#Cc1cccc(/N=N/[C@@H]2CCC[C@@H]3CCC[C@H]4CCN[C@@]342)n1: 46.9